Isomers (computed, gas phase, 298.15 K, ±0.9 kJ/mol)

C7H9F3O

isomer: relative enthalpy (kJ/mol)
C=CC/C=C/COC(F)(F)F: 0
C=CC/C=C\COC(F)(F)F: 6

C12H12O2

C#CC/C=C/OCOc1ccccc1: 0
C#CC/C=C\OCOc1ccccc1: 0